**Heats of reaction (computed, isolated molecules, 298.15 K, ±2 to 5 kJ/mol)**

reaction: reaction enthalpy (kJ/mol)
O=C(Oc1nnc(OC(=O)c2cnncn2)s1)c1ccccc1 + chlorine (ClCl) = O=C(Oc1nnc(OC(=O)c2ccccc2Cl)s1)c1cnncn1 + hydrogen chloride (Cl): -95
O=C(Oc1nnc(OC(=O)c2cnncn2)s1)c1ccccc1 + water (O) = O=C(O)c1cnncn1 + O=C(Oc1nnc(O)s1)c1ccccc1: -25
O=C(Oc1nnc(OC(=O)c2cnncn2)s1)c1ccccc1 + nitric acid (O[N+](=O)[O-]) = O=C(Oc1nnc(OC(=O)c2ncnnc2[N+](=O)[O-])s1)c1ccccc1 + water (O): -72
O=C(Oc1nnc(OC(=O)c2cnncn2)s1)c1ccccc1 + methane (C) = toluene (Cc1ccccc1) + O=COc1nnc(OC(=O)c2cnncn2)s1: 56
O=C(Oc1nnc(OC(=O)c2cnncn2)s1)c1ccccc1 + chlorine (ClCl) = O=C(Oc1nnc(OC(=O)c2ncnnc2Cl)s1)c1ccccc1 + hydrogen chloride (Cl): -96
O=C(Oc1nnc(OC(=O)c2cnncn2)s1)c1ccccc1 + nitric acid (O[N+](=O)[O-]) = O=C(Oc1nnc(OC(=O)c2ccccc2[N+](=O)[O-])s1)c1cnncn1 + water (O): -83
O=C(Oc1nnc(OC(=O)c2cnncn2)s1)c1ccccc1 + methane (C) = Cc1cnncn1 + O=COc1nnc(OC(=O)c2ccccc2)s1: 6
O=C(Oc1nnc(OC(=O)c2cnncn2)s1)c1ccccc1 + water (O) = benzoic acid (O=C(O)c1ccccc1) + O=C(Oc1nnc(O)s1)c1cnncn1: -13
CC(=O)SCC(N)=O + water (O) = CC(=O)SCC(=O)O + ammonia (N): 18
CC(=O)SCC(N)=O + chlorine (ClCl) = CC(=O)SC(Cl)C(N)=O + hydrogen chloride (Cl): -93
CC(=O)SCC(N)=O + hydrogen peroxide (OO) = CC(=O)S(=O)CC(N)=O + water (O): -173
CC(=O)SCC(N)=O + methane (C) = ethane (CC) + NC(=O)CSC=O: 44
CC(=O)SCC(N)=O + chlorine (ClCl) = NC(=O)CSC(=O)CCl + hydrogen chloride (Cl): -94
CC(=O)OCc1ccc(N)cc1 + methane (C) = methyl acetate (COC(C)=O) + Cc1ccc(N)cc1: 21
CC(=O)OCc1ccc(N)cc1 + water (O) = acetic acid (CC(=O)O) + Nc1ccc(CO)cc1: 18
CC(=O)OCc1ccc(N)cc1 + methane (C) = ethane (CC) + Nc1ccc(COC=O)cc1: 41
CC(=O)OCc1ccc(N)cc1 + chlorine (ClCl) = CC(=O)OC(Cl)c1ccc(N)cc1 + hydrogen chloride (Cl): -124
CC(=O)OCc1ccc(N)cc1 + nitric acid (O[N+](=O)[O-]) = CC(=O)OCc1ccc(N)cc1[N+](=O)[O-] + water (O): -117
CC(=O)OCc1ccc(N)cc1 + chlorine (ClCl) = CC(=O)OCc1ccc(N)c(Cl)c1 + hydrogen chloride (Cl): -128
CC(=O)OCc1ccc(N)cc1 + chlorine (ClCl) = CC(=O)OCc1ccc(N)cc1Cl + hydrogen chloride (Cl): -124
CC(=O)OCc1ccc(N)cc1 + nitric acid (O[N+](=O)[O-]) = CC(=O)OCc1ccc(N)c([N+](=O)[O-])c1 + water (O): -136